Deprotonation enthalpies (computed, isolated molecules, 298.15 K, from a machine-learned potential, ±0.5 kcal/mol):

O=C1C=CC(=O)C(S)=C1

ion formed,atom,deprotonation enthalpy (kcal/mol)
O=C1C=CC(=O)C([S-])=C1,S,326.5

COC(=O)CC(N)C=O

ion formed,atom,deprotonation enthalpy (kcal/mol)
COC(=O)[CH-]C(N)C=O,C,357.9
COC(=O)C[C-](N)C=O,C,358.4
COC(=O)CC([NH-])C=O,N,376.5

C#CC1CCC(C)NC1

ion formed,atom,deprotonation enthalpy (kcal/mol)
[C-]#CC1CCC(C)NC1,C,375.9
C#CC1CCC(C)[N-]C1,N,383.4

NCn1cccc1

ion formed,atom,deprotonation enthalpy (kcal/mol)
[NH-]Cn1cccc1,N,380.6

SC1COOC1

ion formed,atom,deprotonation enthalpy (kcal/mol)
[S-]C1COOC1,S,341.4

CC(=O)[SiH3]

ion formed,atom,deprotonation enthalpy (kcal/mol)
[CH2-]C(=O)[SiH3],C,355.8